# Calculated bond dissociation enthalpies (gas phase, 298.15 K, some bonds left out, from a machine-learned potential, ±1.9 kJ/mol)

## CN(C=CN)CO

bond	radicals formed	bond dissociation enthalpy (kJ/mol)
C-N	[CH3] (methyl radical) + NC=C[N]CO	267.4
C-N	C[N]CO + [CH]=CN	399.6
C-N	[CH]=CN(C)CO + [NH2] (amino radical)	419.0
C-N	C[N]C=CN + [CH2]O	253.5
C-O	[CH2]N(C)C=CN + [OH] (hydroxyl radical)	384.5
C-H	[CH2]N(C=CN)CO + [H] (hydrogen atom)	389.6
C-H	CN([C]=CN)CO + [H] (hydrogen atom)	441.6
C-H	CN(C=[C]N)CO + [H] (hydrogen atom)	438.7
N-H	CN(C=C[NH])CO + [H] (hydrogen atom)	312.2
C-H	CN([CH]O)C=CN + [H] (hydrogen atom)	390.2

## CN(C=CO)CCCO

bond	radicals formed	bond dissociation enthalpy (kJ/mol)
C-N	[CH3] (methyl radical) + OC=C[N]CCCO	251.2
C-N	C[N]CCCO + [CH]=CO	395.8
C-O	[CH]=CN(C)CCCO + [OH] (hydroxyl radical)	459.9
C-N	C[N]C=CO + [CH2]CCO	261.2
C-C	[CH2]N(C)C=CO + [CH2]CO	362.2
C-C	[CH2]CN(C)C=CO + [CH2]O	371.7
C-O	[CH2]CCN(C)C=CO + [OH] (hydroxyl radical)	404.9
C-H	[CH2]N(C=CO)CCCO + [H] (hydrogen atom)	386.8
C-H	CN([C]=CO)CCCO + [H] (hydrogen atom)	436.1
C-H	CN(C=[C]O)CCCO + [H] (hydrogen atom)	464.5
O-H	CN(C=C[O])CCCO + [H] (hydrogen atom)	307.6
C-H	CN([CH]CCO)C=CO + [H] (hydrogen atom)	403.8
C-H	CN(C=CO)C[CH]CO + [H] (hydrogen atom)	415.3
C-H	CN(C=CO)CC[CH]O + [H] (hydrogen atom)	395.2
O-H	CN(C=CO)CCC[O] + [H] (hydrogen atom)	424.1

## CN(C=CS)CN

bond	radicals formed	bond dissociation enthalpy (kJ/mol)
C-N	[CH3] (methyl radical) + NC[N]C=CS	260.0
C-N	C[N]CN + [CH]=CS	402.1
C-S	[CH]=CN(C)CN + [SH] (sulfanyl radical)	366.0
C-N	C[N]C=CS + [CH2]N	244.7
C-N	[CH2]N(C)C=CS + [NH2] (amino radical)	335.4
C-H	[CH2]N(C=CS)CN + [H] (hydrogen atom)	383.5
C-H	CN([C]=CS)CN + [H] (hydrogen atom)	438.6
C-H	CN(C=[C]S)CN + [H] (hydrogen atom)	436.4
S-H	CN(C=C[S])CN + [H] (hydrogen atom)	300.1
C-H	CN([CH]N)C=CS + [H] (hydrogen atom)	385.6
N-H	CN(C=CS)C[NH] + [H] (hydrogen atom)	428.8

## COC=CN(C)CCl

bond	radicals formed	bond dissociation enthalpy (kJ/mol)
C-O	[CH3] (methyl radical) + CN(C=C[O])CCl	209.7
C-O	C[O] (methoxy radical) + [CH]=CN(C)CCl	406.0
C-N	[CH]=COC + C[N]CCl	400.3
C-N	COC=C[N]CCl + [CH3] (methyl radical)	272.8
C-N	C[N]C=COC + [CH2]Cl	278.5
C-Cl	[CH2]N(C)C=COC + [Cl] (chlorine atom)	334.5
C-H	[CH2]OC=CN(C)CCl + [H] (hydrogen atom)	408.6
C-H	CO[C]=CN(C)CCl + [H] (hydrogen atom)	452.9
C-H	COC=[C]N(C)CCl + [H] (hydrogen atom)	441.2
C-H	[CH2]N(C=COC)CCl + [H] (hydrogen atom)	394.7
C-H	COC=CN(C)[CH]Cl + [H] (hydrogen atom)	398.7

## COCC=CN(C)CF

bond	radicals formed	bond dissociation enthalpy (kJ/mol)
C-O	[CH3] (methyl radical) + CN(C=CC[O])CF	352.2
C-O	C[O] (methoxy radical) + [CH2]C=CN(C)CF	293.7
C-C	[CH2]OC + [CH]=CN(C)CF	413.1
C-N	[CH]=CCOC + C[N]CF	417.5
C-N	COCC=C[N]CF + [CH3] (methyl radical)	299.9
C-N	C[N]C=CCOC + [CH2]F	322.1
C-F	[CH2]N(C)C=CCOC + [F] (fluorine atom)	457.2
C-H	[CH2]OCC=CN(C)CF + [H] (hydrogen atom)	401.8
C-H	CO[CH]C=CN(C)CF + [H] (hydrogen atom)	341.4
C-H	COC[C]=CN(C)CF + [H] (hydrogen atom)	464.1
C-H	COCC=[C]N(C)CF + [H] (hydrogen atom)	456.1
C-H	[CH2]N(C=CCOC)CF + [H] (hydrogen atom)	398.0
C-H	COCC=CN(C)[CH]F + [H] (hydrogen atom)	413.4